Isomers, computed (gas phase, 298.15 K):

C17H13N (±0.03 eV):

isomer: enthalpy above the lowest of these (eV)
C(=C\c1cccc2cccnc12)/c1ccccc1: 0.250
C#Cc1ccc2c(Cc3ccccc3)c[nH]c2c1: 1.479
C=Cc1ccc2ccc(-c3ccccc3)nc2c1: 0.188
C#CCCc1cccc(-c2ccc(C#N)cc2)c1: 1.784
C#Cc1cccc2cc(Cc3ccccc3)[nH]c12: 1.344
c1ccc(-c2ccncc2-c2ccccc2)cc1: 0.009
C=C(/C=C/c1ccccc1)c1ccc(C#N)cc1: 1.068
Cc1ccc([C@@H]2C=C2c2ccc(C#N)cc2)cc1: 2.347
C=Cc1ccc2ccc(-c3ccccc3)cc2n1: 0.186
N#Cc1ccc(CC#CCc2ccccc2)cc1: 1.878
C(=C\c1ccc2ncccc2c1)/c1ccccc1: 0.223
c1ccc(-c2cccnc2-c2ccccc2)cc1: 0.000

C15H15FO (±0.012 eV):

C=C/C=C(\C(=O)C1CCC1)c1ccc(F)cc1: 0.075
C=C/C=C(/C(=O)C1CCC1)c1ccc(F)cc1: 0.000

C12H22N2OS (±0.011 eV):

CS[C@@]12O[C@H]3CNCCCC[C@@]31CCN2C: 2.357
CS[C@@]12O[C@H]3CNCCCC[C@]31CCN2C: 0.000
CS[C@@]12O[C@@H]3CNCCCC[C@]31CCN2C: 0.107
CS[C@@]12O[C@@H]3CNCCCC[C@@]31CCN2C: 1.980

C18H29F2N3 (±0.014 eV):

FC(F)[C@@H]1CC[C@@H]2CN[C@@H]3NCNC[C@]23[C@@H]1/C=C/C1CCCC1: 0.345
FC(F)[C@@H]1CC[C@@H]2CN[C@@H]3NCNC[C@@]23[C@H]1/C=C\C1CCCC1: 0.419
FC(F)[C@@H]1CC[C@@H]2CN[C@H]3NCNC[C@@]23[C@@H]1/C=C/C1CCCC1: 0.000
FC(F)[C@@H]1CC[C@@H]2CN[C@@H]3NCNC[C@]23[C@H]1/C=C/C1CCCC1: 0.252

C11H13ClN2O3 (±0.03 eV):

O=C(NC[N+](=O)[O-])[C@@H](Cl)CCc1ccccc1: 2.931
CC(=O)OCNC(=O)[C@@H](N)c1ccc(Cl)cc1: 0.000

C7H12N2 (±0.008 eV):

N#C[C@@H]1CC[C@H](CN)C1: 0.014
N#C[C@@H]1CC[C@@H](CN)C1: 0.000

C6H8BNO2 (±0.009 eV):

C#CC/C=C\C=N\B(O)O: 0.098
C#CC/C=C\C=N/B(O)O: 0.139
C#CC/C=C/C=N/B(O)O: 0.000
C#CC/C=C/C=N\B(O)O: 0.011

C4H9FN2O2 (±0.018 eV):

CO[C@@H](N)C(=O)NCF: 0.463
NCCOC(=O)NCF: 0.000